Bond strengths (computed, gas phase, 298.15 K, ±2 kJ/mol):

**CC(=O)NCCC(C)O**

bond	radicals formed	bond dissociation enthalpy (kJ/mol)
C-C	[CH3] + CC(O)CCN[C]=O	377
C-N	C[C]=O + CC(O)CC[NH]	413
C-N	CC([NH])=O + [CH2]CC(C)O	417
C-C	[CH2]NC(C)=O + [CH2]C(C)O	370
C-C	[CH2]CNC(C)=O + C[CH]O	383
C-C	CC(=O)NCC[CH]O + [CH3]	366
C-O	C[CH]CCNC(C)=O + [OH]	419
C-H	[CH2]C(=O)NCCC(C)O + [H]	412
N-H	CC(=O)[N]CCC(C)O + [H]	453
C-H	CC(=O)N[CH]CC(C)O + [H]	397
C-H	CC(=O)NC[CH]C(C)O + [H]	423
C-H	C[C](O)CCNC(C)=O + [H]	394
C-H	[CH2]C(O)CCNC(C)=O + [H]	430
O-H	CC(=O)NCCC(C)[O] + [H]	457

**CC(=O)NCCC(C)OC(C)=O**

bond	radicals formed	bond dissociation enthalpy (kJ/mol)
C-C	[CH3] + CC(=O)OC(C)CCN[C]=O	370
C-N	C[C]=O + CC(=O)OC(C)CC[NH]	415
C-N	CC([NH])=O + [CH2]CC(C)OC(C)=O	415
C-C	[CH2]NC(C)=O + [CH2]C(C)OC(C)=O	368
C-C	[CH2]CNC(C)=O + C[CH]OC(C)=O	390
C-C	CC(=O)NCC[CH]OC(C)=O + [CH3]	389
C-O	C[CH]CCNC(C)=O + CC([O])=O	392
C-O	CC(=O)NCCC(C)[O] + C[C]=O	431
C-C	CC(=O)NCCC(C)O[C]=O + [CH3]	395
C-H	[CH2]C(=O)NCCC(C)OC(C)=O + [H]	412
N-H	CC(=O)[N]CCC(C)OC(C)=O + [H]	456
C-H	CC(=O)N[CH]CC(C)OC(C)=O + [H]	406
C-H	CC(=O)NC[CH]C(C)OC(C)=O + [H]	423
C-H	C[C](CCNC(C)=O)OC(C)=O + [H]	418
C-H	[CH2]C(CCNC(C)=O)OC(C)=O + [H]	431
C-H	[CH2]C(=O)OC(C)CCNC(C)=O + [H]	412

**CC(=O)NCCC(C)[N+](=O)[O-]**

bond	radicals formed	bond dissociation enthalpy (kJ/mol)
C-C	[CH3] + CC(CCN[C]=O)[N+](=O)[O-]	372
C-N	C[C]=O + CC(CC[NH])[N+](=O)[O-]	407
C-N	CC([NH])=O + [CH2]CC(C)[N+](=O)[O-]	409
C-C	[CH2]NC(C)=O + [CH2]C(C)[N+](=O)[O-]	363
C-C	[CH2]CNC(C)=O + C[CH][N+](=O)[O-]	374
C-C	CC(=O)NCC[CH][N+](=O)[O-] + [CH3]	374
C-H	[CH2]C(=O)NCCC(C)[N+](=O)[O-] + [H]	412
N-H	CC(=O)[N]CCC(C)[N+](=O)[O-] + [H]	457
C-H	CC(=O)N[CH]CC(C)[N+](=O)[O-] + [H]	391
C-H	CC(=O)NC[CH]C(C)[N+](=O)[O-] + [H]	422
C-H	C[C](CCNC(C)=O)[N+](=O)[O-] + [H]	387
C-H	[CH2]C(CCNC(C)=O)[N+](=O)[O-] + [H]	432
C-N	C[CH]CCNC(C)=O + O=[N+][O-]	271

**CC(=O)NCCC(C)c1ccccc1**

bond	radicals formed	bond dissociation enthalpy (kJ/mol)
C-C	[CH3] + CC(CCN[C]=O)c1ccccc1	371
C-N	C[C]=O + CC(CC[NH])c1ccccc1	406
C-N	CC([NH])=O + [CH2]CC(C)c1ccccc1	407
C-C	[CH2]NC(C)=O + [CH2]C(C)c1ccccc1	356
C-C	[CH2]CNC(C)=O + C[CH]c1ccccc1	329
C-C	CC(=O)NCC[CH]c1ccccc1 + [CH3]	321
C-C	C[CH]CCNC(C)=O + [c]1ccccc1	429
C-H	[CH2]C(=O)NCCC(C)c1ccccc1 + [H]	414
N-H	CC(=O)[N]CCC(C)c1ccccc1 + [H]	451
C-H	CC(=O)N[CH]CC(C)c1ccccc1 + [H]	387
C-H	CC(=O)NC[CH]C(C)c1ccccc1 + [H]	418
C-H	C[C](CCNC(C)=O)c1ccccc1 + [H]	363
C-H	[CH2]C(CCNC(C)=O)c1ccccc1 + [H]	425
C-H	CC(=O)NCCC(C)c1[c]cccc1 + [H]	470
C-H	CC(=O)NCCC(C)c1c[c]ccc1 + [H]	471
C-H	CC(=O)NCCC(C)c1cc[c]cc1 + [H]	473

**CC(=O)OC(C)CCC(C)C**

bond	radicals formed	bond dissociation enthalpy (kJ/mol)
C-C	[CH3] + CC(C)CCC(C)O[C]=O	391
C-O	C[C]=O + CC(C)CCC(C)[O]	423
C-O	CC([O])=O + C[CH]CCC(C)C	379
C-C	CC(=O)O[CH]CCC(C)C + [CH3]	376
C-C	C[CH]OC(C)=O + [CH2]CC(C)C	372
C-C	[CH2]C(C)OC(C)=O + [CH2]C(C)C	377
C-C	[CH2]CC(C)OC(C)=O + C[CH]C	366
C-C	C[CH]CCC(C)OC(C)=O + [CH3]	368
C-H	[CH2]C(=O)OC(C)CCC(C)C + [H]	412
C-H	C[C](CCC(C)C)OC(C)=O + [H]	414
C-H	[CH2]C(CCC(C)C)OC(C)=O + [H]	431
C-H	CC(=O)OC(C)[CH]CC(C)C + [H]	416
C-H	CC(=O)OC(C)C[CH]C(C)C + [H]	416
C-H	C[C](C)CCC(C)OC(C)=O + [H]	405
C-H	[CH2]C(C)CCC(C)OC(C)=O + [H]	425

**CC(=O)OC(C)CCC(F)(F)F**

bond	radicals formed	bond dissociation enthalpy (kJ/mol)
C-C	[CH3] + CC(CCC(F)(F)F)O[C]=O	394
C-O	C[C]=O + CC([O])CCC(F)(F)F	424
C-O	CC([O])=O + C[CH]CCC(F)(F)F	379
C-C	CC(=O)O[CH]CCC(F)(F)F + [CH3]	378
C-C	C[CH]OC(C)=O + [CH2]CC(F)(F)F	377
C-C	[CH2]C(C)OC(C)=O + [CH2]C(F)(F)F	395
C-C	[CH2]CC(C)OC(C)=O + F[C](F)F	426
C-F	CC(=O)OC(C)CC[C](F)F + [F]	535
C-H	[CH2]C(=O)OC(C)CCC(F)(F)F + [H]	412
C-H	C[C](CCC(F)(F)F)OC(C)=O + [H]	417
C-H	[CH2]C(CCC(F)(F)F)OC(C)=O + [H]	431
C-H	CC(=O)OC(C)[CH]CC(F)(F)F + [H]	419
C-H	CC(=O)OC(C)C[CH]C(F)(F)F + [H]	429

**CC(=O)OC(C)CCC1CC1**

bond	radicals formed	bond dissociation enthalpy (kJ/mol)
C-C	[CH3] + CC(CCC1CC1)O[C]=O	391
C-O	C[C]=O + CC([O])CCC1CC1	424
C-O	CC([O])=O + C[CH]CCC1CC1	380
C-C	CC(=O)O[CH]CCC1CC1 + [CH3]	377
C-C	C[CH]OC(C)=O + [CH2]CC1CC1	374
C-C	[CH2]C(C)OC(C)=O + [CH2]C1CC1	368
C-C	[CH2]CC(C)OC(C)=O + [CH]1CC1	414
C-H	[CH2]C(=O)OC(C)CCC1CC1 + [H]	412
C-H	C[C](CCC1CC1)OC(C)=O + [H]	417
C-H	[CH2]C(CCC1CC1)OC(C)=O + [H]	430
C-H	CC(=O)OC(C)[CH]CC1CC1 + [H]	419
C-H	CC(=O)OC(C)C[CH]C1CC1 + [H]	407
C-H	CC(=O)OC(C)CC[C]1CC1 + [H]	444
C-H	CC(=O)OC(C)CCC1[CH]C1 + [H]	455

**CC(=O)OC(C)CCC=O**

bond	radicals formed	bond dissociation enthalpy (kJ/mol)
C-C	[CH3] + CC(CCC=O)O[C]=O	392
C-O	C[C]=O + CC([O])CCC=O	419
C-O	CC([O])=O + C[CH]CCC=O	380
C-C	CC(=O)O[CH]CCC=O + [CH3]	379
C-C	C[CH]OC(C)=O + [CH2]CC=O	374
C-C	[CH2]C(C)OC(C)=O + [CH2]C=O	354
C-C	[CH2]CC(C)OC(C)=O + [CH]=O	353
C-H	[CH2]C(=O)OC(C)CCC=O + [H]	413
C-H	C[C](CCC=O)OC(C)=O + [H]	417
C-H	[CH2]C(CCC=O)OC(C)=O + [H]	431
C-H	CC(=O)OC(C)[CH]CC=O + [H]	416
C-H	CC(=O)OC(C)C[CH]C=O + [H]	379
C-H	CC(=O)OC(C)CC[C]=O + [H]	376